## Bond dissociation enthalpy by substituent, calculated (isolated molecules, 298.15 K, ±0.5 kcal/mol)

substituent	molecule	product	bond dissociation enthalpy (kcal/mol)
vinyl	C=Cc1cccc(CCOC)c1	C=Cc1c[c]cc(CCOC)c1 + [H]	112.5
aminomethyl	COCCc1cccc(CN)c1	COCCc1c[c]cc(CN)c1 + [H]	112.4
methoxycarbonyl	COCCc1cccc(C(=O)OC)c1	COCCc1c[c]cc(C(=O)OC)c1 + [H]	112.7
formyl	COCCc1cccc(C=O)c1	COCCc1c[c]cc(C=O)c1 + [H]	112.8
bromo	COCCc1cccc(Br)c1	COCCc1c[c]cc(Br)c1 + [H]	112.6
H	COCCc1ccccc1	COCCc1c[c]ccc1 + [H]	112.5
2-thienyl	COCCc1cccc(-c2cccs2)c1	COCCc1c[c]cc(-c2cccs2)c1 + [H]	112.6
ethyl	CCc1cccc(CCOC)c1	CCc1c[c]cc(CCOC)c1 + [H]	112.4

substituent	molecule	product	bond dissociation enthalpy (kcal/mol)
hydroxymethyl	Cc1ccc(CC(CN)CO)cc1	Cc1ccc(CC([CH]N)CO)cc1 + [H]	93.1
isopropenyl	C=C(C)C(CN)Cc1ccc(C)cc1	C=C(C)C([CH]N)Cc1ccc(C)cc1 + [H]	91.6
hydroxy	Cc1ccc(CC(O)CN)cc1	Cc1ccc(CC(O)[CH]N)cc1 + [H]	92.8
amino	Cc1ccc(CC(N)CN)cc1	Cc1ccc(CC(N)[CH]N)cc1 + [H]	90.9
trimethylsilyl	Cc1ccc(CC(CN)[Si](C)(C)C)cc1	Cc1ccc(CC([CH]N)[Si](C)(C)C)cc1 + [H]	91.0
fluoro	Cc1ccc(CC(F)CN)cc1	Cc1ccc(CC(F)[CH]N)cc1 + [H]	91.8
allyl	C=CCC(CN)Cc1ccc(C)cc1	C=CCC([CH]N)Cc1ccc(C)cc1 + [H]	92.7
acetoxy	CC(=O)OC(CN)Cc1ccc(C)cc1	CC(=O)OC([CH]N)Cc1ccc(C)cc1 + [H]	90.8

substituent	molecule	product	bond dissociation enthalpy (kcal/mol)
nitro	O=[N+]([O-])c1c[nH]c(Br)n1	O=[N+]([O-])C1=C[N]C(Br)=N1 + [H]	96.8
acetamido	CC(=O)Nc1c[nH]c(Br)n1	CC(=O)NC1=C[N]C(Br)=N1 + [H]	86.5
isopropyl	CC(C)c1c[nH]c(Br)n1	CC(C)C1=C[N]C(Br)=N1 + [H]	90.9
ethynyl	C#Cc1c[nH]c(Br)n1	C#CC1=C[N]C(Br)=N1 + [H]	90.5
formyl	O=Cc1c[nH]c(Br)n1	O=CC1=C[N]C(Br)=N1 + [H]	95.1
carboxy	O=C(O)c1c[nH]c(Br)n1	O=C(O)C1=C[N]C(Br)=N1 + [H]	96.1
cyclopropyl	Brc1nc(C2CC2)c[nH]1	BrC1=NC(C2CC2)=C[N]1 + [H]	85.6
hydroxymethyl	OCc1c[nH]c(Br)n1	OCC1=C[N]C(Br)=N1 + [H]	91.0